Vibrations, calculated (isolated molecules, harmonic):

CCOc1cncc(OC[C@@H]2CCCCN[C@@H]2NC)c1, C15H25N3O2:

Vibrational wavenumbers, cm⁻¹: 16, 33, 40, 56, 82, 100, 114, 125, 136, 162, 196, 203, 215, 239, 244, 262, 291, 295, 315, 333, 358, 365, 390, 448, 456, 481, 496, 511, 558, 593, 617, 630, 686, 714, 720, 766, 798, 811, 835, 853, 857, 864, 883, 890, 906, 909, 959, 978, 990, 1008, 1011, 1026, 1030, 1068, 1077, 1089, 1105, 1118, 1138, 1150, 1164, 1175, 1189, 1191, 1200, 1208, 1213, 1229, 1253, 1271, 1273, 1300, 1313, 1314, 1329, 1338, 1347, 1361, 1373, 1380, 1391, 1402, 1405, 1408, 1417, 1430, 1434, 1447, 1478, 1478, 1483, 1490, 1494, 1500, 1501, 1502, 1505, 1510, 1515, 1520, 1530, 1533, 1610, 1652, 2935, 2962, 2998, 3011, 3014, 3019, 3021, 3024, 3033, 3053, 3057, 3064, 3069, 3073, 3078, 3093, 3094, 3135, 3140, 3147, 3204, 3208, 3209, 3504, 3557
Zero-point energy: 249.3 kcal/mol
Entropy at 298.15 K (vibrations below 60 cm^-1 counted as 60): 604.7 J/(mol K)
Rotational constants (GHz): 0.560, 0.149, 0.141

N#Cc1ccc(COc2nc(CCO)cs2)cc1, C13H12N2O2S:

Vibrational wavenumbers, cm⁻¹: 17, 21, 37, 53, 90, 112, 129, 150, 184, 196, 256, 286, 318, 329, 344, 406, 419, 424, 463, 522, 532, 548, 550, 574, 586, 606, 654, 696, 704, 736, 748, 786, 833, 851, 855, 859, 895, 926, 976, 993, 998, 1020, 1041, 1048, 1074, 1100, 1131, 1156, 1198, 1219, 1225, 1231, 1238, 1275, 1292, 1320, 1343, 1346, 1371, 1392, 1401, 1445, 1463, 1472, 1490, 1520, 1548, 1565, 1590, 1617, 1664, 2282, 3003, 3044, 3075, 3099, 3100, 3134, 3184, 3192, 3211, 3216, 3260, 3727
Zero-point energy: 144.4 kcal/mol
Entropy at 298.15 K (vibrations below 60 cm^-1 counted as 60): 540.0 J/(mol K)
Rotational constants (GHz): 0.581, 0.253, 0.210

CCOCC[C@@H]1CCCCCC[C@@H]1[N+](=O)[O-], C12H23NO3:

Vibrational wavenumbers, cm⁻¹: 14, 24, 37, 60, 74, 104, 151, 158, 187, 208, 224, 247, 262, 270, 298, 322, 338, 368, 399, 414, 438, 492, 497, 553, 596, 689, 729, 744, 792, 806, 806, 831, 858, 893, 899, 907, 940, 957, 996, 1015, 1024, 1029, 1062, 1090, 1110, 1112, 1122, 1133, 1144, 1158, 1170, 1180, 1206, 1229, 1244, 1252, 1272, 1282, 1299, 1308, 1324, 1330, 1344, 1369, 1372, 1374, 1387, 1392, 1394, 1396, 1404, 1406, 1415, 1420, 1427, 1437, 1479, 1486, 1490, 1496, 1499, 1501, 1502, 1508, 1518, 1534, 1536, 1600, 2997, 3008, 3014, 3019, 3028, 3030, 3036, 3040, 3044, 3047, 3051, 3064, 3069, 3069, 3078, 3081, 3088, 3091, 3095, 3096, 3120, 3128, 3137
Zero-point energy: 219.9 kcal/mol
Entropy at 298.15 K (vibrations below 60 cm^-1 counted as 60): 547.8 J/(mol K)
Rotational constants (GHz): 0.634, 0.375, 0.285